# Isomers, calculated (isolated molecules, 298.15 K, machine-learned potential, ±1 kJ/mol)

## C12H20ClNS2

{"isomer": "C=C[C@H]1S[C@@H](Cl)[C@H](SC)[C@H]2CCC[C@H](N)[C@H]21", "delta_h_relative_to_the_lowest_isomer_listed_kj_per_mol": 39.3}
{"isomer": "C=C[C@H]1S[C@H](Cl)[C@@H](SC)[C@@H]2CCC[C@H](N)[C@H]21", "delta_h_relative_to_the_lowest_isomer_listed_kj_per_mol": 12.6}
{"isomer": "C=C[C@H]1S[C@H](Cl)[C@H](SC)[C@@H]2CCC[C@H](N)[C@H]21", "delta_h_relative_to_the_lowest_isomer_listed_kj_per_mol": 9.2}
{"isomer": "C=C[C@H]1S[C@H](Cl)[C@H](SC)[C@H]2CCC[C@H](N)[C@@H]21", "delta_h_relative_to_the_lowest_isomer_listed_kj_per_mol": 0.0}

## C5H10O2SSi

{"isomer": "C[S@](=O)[C@H](C=O)/C=C\\[SiH3]", "delta_h_relative_to_the_lowest_isomer_listed_kj_per_mol": 2.9}
{"isomer": "C[S@](=O)[C@@H](C=O)/C=C/[SiH3]", "delta_h_relative_to_the_lowest_isomer_listed_kj_per_mol": 1.7}
{"isomer": "C[S@](=O)[C@@H](C=O)/C=C\\[SiH3]", "delta_h_relative_to_the_lowest_isomer_listed_kj_per_mol": 1.0}
{"isomer": "C[S@](=O)[C@H](C=O)/C=C/[SiH3]", "delta_h_relative_to_the_lowest_isomer_listed_kj_per_mol": 0.0}

## C12H21N3O4S2

{"isomer": "CC(C)(C[N+](=O)[O-])[C@]12CNCC[C@]1(S)[C@](N)(C(=O)O)CS2", "delta_h_relative_to_the_lowest_isomer_listed_kj_per_mol": 51.6}
{"isomer": "CC(C)(C[N+](=O)[O-])[C@]12CNCC[C@]1(S)[C@@](N)(C(=O)O)CS2", "delta_h_relative_to_the_lowest_isomer_listed_kj_per_mol": 35.8}
{"isomer": "CC(C)(C[N+](=O)[O-])[C@]12CNCC[C@@]1(S)[C@](N)(C(=O)O)CS2", "delta_h_relative_to_the_lowest_isomer_listed_kj_per_mol": 13.7}
{"isomer": "CC(C)(C[N+](=O)[O-])[C@]12CNCC[C@@]1(S)[C@@](N)(C(=O)O)CS2", "delta_h_relative_to_the_lowest_isomer_listed_kj_per_mol": 0.0}

## C9H15NO3

{"isomer": "C[C@H]1CC[C@@H](C(N)=O)[C@@H](C(=O)O)C1", "delta_h_relative_to_the_lowest_isomer_listed_kj_per_mol": 10.7}
{"isomer": "C[C@H]1CC[C@H](C(N)=O)[C@H](C(=O)O)C1", "delta_h_relative_to_the_lowest_isomer_listed_kj_per_mol": 8.5}
{"isomer": "C[C@H]1CC[C@@H](C(N)=O)[C@H](C(=O)O)C1", "delta_h_relative_to_the_lowest_isomer_listed_kj_per_mol": 6.8}
{"isomer": "C[C@H]1CC[C@H](C(N)=O)[C@@H](C(=O)O)C1", "delta_h_relative_to_the_lowest_isomer_listed_kj_per_mol": 0.0}